# Conformers of NCCS[C@@H]1CO[C@H](Sc2ccccc2)[C@H]1S, computed (isolated molecules, atoms numbered as in the SMILES, hydrogens last, ±0.1 kcal/mol)

conformer	shape	energy above the lowest (kcal/mol)
1	H18-N1-C2-C3 73°; N1-C2-C3-S4 178°; C2-C3-S4-C5 98°; C3-S4-C5-C6 68°; O7-C8-S9-C10 -70°	0.00
2	H18-N1-C2-C3 174°; N1-C2-C3-S4 -178°; C2-C3-S4-C5 -99°; C3-S4-C5-C6 53°; O7-C8-S9-C10 -66°	0.70
3	H18-N1-C2-C3 -60°; N1-C2-C3-S4 63°; C2-C3-S4-C5 71°; C3-S4-C5-C6 -168°; O7-C8-S9-C10 77°	1.49
4	H18-N1-C2-C3 64°; N1-C2-C3-S4 61°; C2-C3-S4-C5 77°; C3-S4-C5-C6 -153°; O7-C8-S9-C10 -64°	1.67
5	H18-N1-C2-C3 61°; N1-C2-C3-S4 -58°; C2-C3-S4-C5 -107°; C3-S4-C5-C6 -167°; O7-C8-S9-C10 -65°	1.85